Car of single atoms of C, C26, calculated

Start (Å):
C -5.25 0.09 -0.01
C -3.75 0.00 0.02
C -2.10 -0.01 -0.08
C -0.68 0.00 0.02
C 1.02 -0.05 0.05
C 2.54 -0.03 0.03
C 3.93 -0.02 -0.05
C 5.34 0.30 0.03
C 5.15 1.90 0.01
C 3.91 2.06 -0.06
C 2.51 2.33 0.00
C 1.85 3.64 -0.03
C 0.76 4.18 0.05
C -0.80 4.13 -0.01
C -2.29 3.77 0.09
C -3.06 2.40 -0.01
C -4.26 2.17 -0.01
C -5.30 1.56 -0.08
C -1.78 -1.68 0.03
C -4.62 -1.57 -0.04
C -3.87 -2.77 0.10
C -2.44 -2.78 -0.02
C 4.59 -1.55 0.02
C 1.59 -1.61 0.03
C 2.50 -2.90 -0.06
C 3.89 -2.95 0.15

Relaxed: C26
Energy released: 2935 kJ/mol, ±2%

Relaxed positions (Å):
C (-3.78, 0.62, -0.04); C (-2.61, -0.27, -0.02); C (-1.56, -1.10, -0.01); C (-0.46, -2.03, 0.02); C (0.86, -2.22, 0.03); C (2.20, -1.70, 0.04); C (3.44, -1.03, 0.05); C (3.55, 0.38, 0.03); C (3.43, 1.59, 0.03); C (3.08, 2.91, 0.01); C (2.48, 3.97, 0.00); C (1.51, 4.92, -0.01); C (0.39, 5.41, -0.02); C (-0.96, 5.51, -0.03); C (-2.11, 5.06, -0.04); C (-3.16, 4.25, -0.04); C (-3.70, 3.12, -0.05); C (-4.14, 1.88, -0.04); C (-1.79, -2.52, 0.01); C (-3.96, -0.79, -0.03); C (-4.08, -2.14, -0.01); C (-3.08, -2.93, 0.01); C (4.45, -2.00, 0.07); C (2.03, -3.07, 0.06); C (3.09, -3.94, 0.08); C (4.25, -3.26, 0.08)

* * *

Cube of single atoms of Cl, Na and O, Na6Cl6O7

Start (Å):
O -0.08 0.03 0.01
Na 2.15 0.05 -0.11
Cl 4.38 0.04 0.02
O 4.52 1.94 0.04
Na 4.53 4.15 0.03
Cl 2.93 4.55 -0.05
O 0.68 4.63 -0.05
Na -0.08 3.24 -0.01
Cl -0.04 -0.09 3.38
O 3.02 0.07 4.68
Na 4.55 0.78 4.61
Cl 4.69 2.88 4.46
O 4.04 4.56 4.50
Na 1.87 4.51 4.47
Cl -0.09 4.13 4.60
O 0.09 2.21 4.58
Na 4.50 -0.09 2.28
Cl 4.59 4.57 2.24
O -0.16 4.62 2.23

Relaxed: Na6Cl6O5 and O2
Energy released: 26.6 eV, ±2%

Relaxed positions (Å):
O -0.38 0.76 -0.38
Na 1.37 0.20 -1.49
Cl 4.14 -0.36 -1.36
O 3.17 0.32 -0.15
Na 3.81 2.39 0.53
Cl 1.85 4.18 0.62
O -0.22 6.98 1.73
Na 0.25 2.17 1.16
Cl 2.04 1.40 3.03
O 4.69 -0.94 3.43
Na 4.70 1.15 4.01
Cl 4.94 4.22 6.11
O 4.01 3.30 5.24
Na 2.82 4.02 3.05
Cl -0.15 3.81 4.82
O 1.19 4.60 4.78
Na 3.22 -0.79 1.84
Cl 5.30 3.26 2.52
O -0.65 6.09 2.43

Heated to 2200 K, 1.5 ps at each temperature: Na6Cl4O3, O2 and 2 ClO

* * *

House of single atoms of C, H and S, C5H4S6

Start (Å):
S -3.00 0.04 -0.04
C -0.12 -0.11 -0.01
S 1.20 0.03 -0.02
H 2.54 -0.04 -0.03
C 2.93 0.95 0.04
S 3.05 2.40 0.05
H 3.01 3.76 -0.05
C 2.06 4.72 -0.07
S 1.04 5.81 -0.13
H 0.27 6.79 -0.05
C -0.85 6.08 0.01
S -1.71 5.04 -0.01
H -2.76 4.01 0.08
C -3.01 2.67 0.08
S -2.99 1.48 0.08

Relaxed: C2H2S2, CHS2, CHS and CS
Energy released: 783 kcal/mol, ±2%

Relaxed positions (Å):
S -4.06 1.74 -2.07
C -0.68 1.31 1.13
S 0.73 0.93 0.67
H 3.78 1.54 -0.34
C 4.47 1.51 0.50
S 4.24 1.65 2.04
H 3.16 4.08 -0.00
C 2.17 3.80 -0.40
S 1.23 5.06 0.06
H -1.15 5.34 -0.10
C -0.41 4.68 -0.56
S -0.80 3.57 -1.65
H -2.83 2.31 0.85
C -3.64 2.97 0.54
S -4.56 3.11 -0.75

Heated to 2200 K, 1.5 ps at each temperature: C2H2S2, 2 CHS, CS and S

* * *

Spider of single atoms of Al, Cl and H, Al13H13Cl12

Start (Å):
H 1.14 1.46 -0.08
Al -0.40 1.63 -0.03
Cl -1.52 0.69 -0.09
H -1.45 -0.71 0.03
Al -0.44 -1.75 0.02
Cl 1.17 -1.47 -0.05
H 3.06 1.39 0.81
Al 4.36 1.83 1.49
Cl 5.44 2.40 0.16
H 6.55 2.82 -1.13
Al 1.21 3.00 0.85
Cl 1.82 4.54 1.34
H 2.18 5.57 0.06
Al 2.63 6.49 -1.22
Cl -1.35 3.20 0.85
H -1.88 4.57 1.46
Al -2.16 5.31 0.02
Cl -2.73 6.50 -1.21
H -3.07 1.21 0.81
Al -4.46 1.92 1.45
Cl -5.57 2.23 0.09
H -6.59 2.54 -1.26
Al -3.09 -1.29 0.90
Cl -4.38 -1.88 1.33
H -5.49 -2.41 0.09
Al -6.53 -2.79 -1.08
Cl -1.34 -3.16 0.79
H -1.88 -4.39 1.31
Al -2.23 -5.56 0.11
Cl -2.69 -6.64 -1.19
H 1.29 -3.18 0.76
Al 1.87 -4.44 1.38
Cl 2.28 -5.42 0.23
H 2.71 -6.53 -1.20
Al 3.09 -1.33 0.84
Cl 4.47 -1.75 1.41
H 5.54 -2.26 0.17
Al 6.59 -2.67 -1.25

Relaxed: Al7H7Cl8 and 2 Al3H3Cl2
Energy released: 91.0 eV, ±2%

Heated to 2200 K, 1.5 ps at each temperature: Al3H2Cl4, AlH3, AlH2Cl, 2 AlH2, 2 AlHCl and 4 other small pieces

* * *

Star of single atoms of H and Li, H11Li9

Start (Å):
H -0.59 3.70 -0.06
Li -0.99 2.25 -0.05
H -1.36 0.84 0.01
Li -1.87 -0.41 -0.03
Li -2.33 -2.12 0.10
Li -2.69 -3.21 -0.07
H -1.40 -3.08 0.03
Li -0.09 -2.11 0.00
H 1.12 -1.28 -0.07
Li 2.37 -0.16 0.17
Li 3.54 0.55 -0.00
H 4.61 1.29 0.04
Li 2.26 1.65 0.07
H 0.82 1.56 0.01
H -2.21 1.70 -0.09
H -3.66 1.54 -0.01
H -3.53 0.49 0.07
H 1.39 -2.89 -0.03
Li 2.51 -3.95 0.11
H 2.35 -1.98 0.01

Relaxed: H7Li9 and 2 H2
Energy released: 2534 kJ/mol, ±2%

Relaxed positions (Å):
H (3.75, 3.53, 0.21); Li (2.70, 2.53, 1.11); H (-1.63, 1.19, -0.27); Li (-1.26, -0.75, -0.17); Li (-2.15, -3.78, -0.03); Li (0.35, -4.49, 0.37); H (-1.02, -4.33, 1.47); Li (-0.30, -2.63, 1.66); H (-0.58, -0.89, 1.53); Li (1.02, -0.41, 0.96); Li (1.59, 0.91, -1.19); H (2.60, 1.89, -2.17); Li (3.64, 2.97, -1.38); H (1.83, 1.11, 0.72); H (-2.24, 0.99, -0.64); H (-5.18, 1.43, -0.16); H (-5.06, 0.74, -0.39); H (1.20, -2.88, 0.56); Li (0.52, -2.28, -1.09); H (0.48, -0.48, -0.89)

Heated to 2200 K, 1.5 ps at each temperature: H3Li5, HLi2, 2 H2 (hydrogen), 2 HLi and H

* * *

Table of single atoms of C and O, C18O4

Start (Å):
C -3.02 -1.91 -0.03
C -1.56 -1.91 -0.04
C -0.07 -1.93 0.01
C 1.19 -2.07 -0.03
C 2.73 -1.92 -0.04
C 3.05 -0.83 -0.05
C 2.99 0.61 0.01
C 2.99 1.96 0.03
C 1.66 1.98 0.05
C 0.16 2.03 0.00
C -1.29 1.93 0.07
C -2.71 2.12 -0.03
C -2.89 0.79 0.10
C -2.98 -0.60 -0.01
O -3.00 -2.02 -1.57
O -3.03 -2.00 -3.09
C -2.86 1.96 -1.38
C -3.07 2.02 -2.97
O 3.03 -1.94 -1.72
O 2.99 -2.05 -2.95
C 2.97 1.97 -1.55
C 3.05 2.09 -2.94

Relaxed: C18 and 2 O2
Energy released: 559 kcal/mol, ±2%

Relaxed positions (Å):
C -2.01 -1.85 0.41
C -1.21 -2.52 1.09
C -0.07 -2.88 1.68
C 1.14 -2.52 1.81
C 2.24 -1.86 1.72
C 2.77 -0.79 1.18
C 3.02 0.27 0.56
C 2.70 1.32 -0.22
C 1.73 1.95 -0.91
C 0.41 1.93 -1.30
C -0.77 1.76 -1.55
C -2.12 1.38 -1.75
C -2.44 0.19 -1.05
C -2.39 -0.83 -0.37
O -2.22 -2.15 -3.61
O -2.23 -1.03 -4.07
C -2.99 2.07 -2.52
C -3.81 2.72 -3.27
O 0.90 -1.72 -1.37
O 0.66 -1.18 -2.43
C 3.04 2.58 -0.94
C 3.98 3.44 -1.23